Calculated conformers (gas phase, atoms numbered as in the SMILES, hydrogens last, ±0.004 eV):

**NCC(=O)OCCc1ccccc1**

conformer: shape | ΔE (eV)
- 1: H14-N1-C2-C3 58°; N1-C2-C3-O4 1°; C2-C3-O5-C6 -179°; C3-O5-C6-C7 82°; O5-C6-C7-C8 179° | 0.000
- 2: H14-N1-C2-C3 -58°; N1-C2-C3-O4 -3°; C2-C3-O5-C6 -173°; C3-O5-C6-C7 102°; O5-C6-C7-C8 -60° | 0.009
- 3: H14-N1-C2-C3 59°; N1-C2-C3-O4 3°; C2-C3-O5-C6 -172°; C3-O5-C6-C7 104°; O5-C6-C7-C8 -60° | 0.010
- 4: H14-N1-C2-C3 53°; N1-C2-C3-O4 -5°; C2-C3-O5-C6 176°; C3-O5-C6-C7 -76°; O5-C6-C7-C8 -55° | 0.016
- 5: H14-N1-C2-C3 58°; N1-C2-C3-O4 -1°; C2-C3-O5-C6 -178°; C3-O5-C6-C7 169°; O5-C6-C7-C8 -64° | 0.019

**NCC(=O)OCCl**

- 1: H8-N1-C2-C3 57°; N1-C2-C3-O4 -1°; C2-C3-O5-C6 180°; C3-O5-C6-Cl7 -179° | 0.000
- 2: H8-N1-C2-C3 61°; N1-C2-C3-O4 144°; C2-C3-O5-C6 -176°; C3-O5-C6-Cl7 86° | 0.032
- 3: H8-N1-C2-C3 -40°; N1-C2-C3-O4 21°; C2-C3-O5-C6 -176°; C3-O5-C6-Cl7 179° | 0.054
- 4: H8-N1-C2-C3 56°; N1-C2-C3-O4 162°; C2-C3-O5-C6 -179°; C3-O5-C6-Cl7 -179° | 0.063
- 5: H8-N1-C2-C3 -179°; N1-C2-C3-O4 -143°; C2-C3-O5-C6 179°; C3-O5-C6-Cl7 -179° | 0.101

**NCC(=O)OCF**

- 1: H8-N1-C2-C3 58°; N1-C2-C3-O4 0°; C2-C3-O5-C6 -177°; C3-O5-C6-F7 83° | 0.000
- 2: H8-N1-C2-C3 -39°; N1-C2-C3-O4 19°; C2-C3-O5-C6 -173°; C3-O5-C6-F7 83° | 0.052
- 3: H8-N1-C2-C3 -58°; N1-C2-C3-O4 0°; C2-C3-O5-C6 180°; C3-O5-C6-F7 -179° | 0.074
- 4: H8-N1-C2-C3 -60°; N1-C2-C3-O4 153°; C2-C3-O5-C6 178°; C3-O5-C6-F7 -85° | 0.079
- 5: H8-N1-C2-C3 62°; N1-C2-C3-O4 146°; C2-C3-O5-C6 -176°; C3-O5-C6-F7 85° | 0.110

**NCC(=O)OCc1ccco1**

- 1: H12-N1-C2-C3 59°; N1-C2-C3-O4 3°; C2-C3-O5-C6 -177°; C3-O5-C6-C7 81°; O5-C6-C7-C8 -97° | 0.000
- 2: H12-N1-C2-C3 -56°; N1-C2-C3-O4 3°; C2-C3-O5-C6 180°; C3-O5-C6-C7 -177°; O5-C6-C7-C8 -105° | 0.029
- 3: H12-N1-C2-C3 -61°; N1-C2-C3-O4 -7°; C2-C3-O5-C6 180°; C3-O5-C6-C7 174°; O5-C6-C7-C8 107° | 0.031
- 4: H12-N1-C2-C3 -32°; N1-C2-C3-O4 17°; C2-C3-O5-C6 -178°; C3-O5-C6-C7 -83°; O5-C6-C7-C8 90° | 0.058
- 5: H12-N1-C2-C3 56°; N1-C2-C3-O4 147°; C2-C3-O5-C6 179°; C3-O5-C6-C7 -82°; O5-C6-C7-C8 93° | 0.067

**NCCC(=O)OCC1CC1**

- 1: H11-N1-C2-C3 -170°; N1-C2-C3-C4 -66°; C2-C3-C4-O5 -2°; C3-C4-O6-C7 179°; C4-O6-C7-C8 -94° | 0.000
- 2: H11-N1-C2-C3 -170°; N1-C2-C3-C4 -66°; C2-C3-C4-O5 -3°; C3-C4-O6-C7 -180°; C4-O6-C7-C8 -177° | 0.009
- 3: H11-N1-C2-C3 61°; N1-C2-C3-C4 -64°; C2-C3-C4-O5 -6°; C3-C4-O6-C7 180°; C4-O6-C7-C8 178° | 0.038
- 4: H11-N1-C2-C3 -75°; N1-C2-C3-C4 58°; C2-C3-C4-O5 -146°; C3-C4-O6-C7 -177°; C4-O6-C7-C8 97° | 0.070
- 5: H11-N1-C2-C3 -68°; N1-C2-C3-C4 -176°; C2-C3-C4-O5 3°; C3-C4-O6-C7 -178°; C4-O6-C7-C8 77° | 0.077

**NCCC(=O)OC[C@@H]1CO1**

- 1: H11-N1-C2-C3 169°; N1-C2-C3-C4 66°; C2-C3-C4-O5 3°; C3-C4-O6-C7 -180°; C4-O6-C7-C8 86° | 0.000
- 2: H11-N1-C2-C3 168°; N1-C2-C3-C4 63°; C2-C3-C4-O5 9°; C3-C4-O6-C7 -178°; C4-O6-C7-C8 -78° | 0.010
- 3: H11-N1-C2-C3 -169°; N1-C2-C3-C4 -66°; C2-C3-C4-O5 -3°; C3-C4-O6-C7 -179°; C4-O6-C7-C8 -78° | 0.012
- 4: H11-N1-C2-C3 -74°; N1-C2-C3-C4 66°; C2-C3-C4-O5 2°; C3-C4-O6-C7 -173°; C4-O6-C7-C8 94° | 0.025
- 5: H11-N1-C2-C3 -175°; N1-C2-C3-C4 176°; C2-C3-C4-O5 -4°; C3-C4-O6-C7 179°; C4-O6-C7-C8 80° | 0.067